## Electron affinities of radicals, computed (isolated molecules, 298.15 K, from a machine-learned potential, ±0.019 eV)

radical,anion,electron affinity (eV)
[NH]Nc1cnsc1,[NH-]Nc1cnsc1,0.728
N[N]c1cnsc1,N[N-]c1cnsc1,1.278
[CH2]C(=O)NC=CCC,[CH2-]C(=O)NC=CCC,1.816
[N-]=[N+]=CC(=O)[CH]S,[N-]=[N+]=CC(=O)[CH-]S,1.874
[CH2]C(=O)ON=CC,[CH2-]C(=O)ON=CC,1.898
CN(CO)C(=O)[CH]F,CN(CO)C(=O)[CH-]F,1.936
O=C1OC(O)C[C]1Br,O=C1OC(O)C[C-]1Br,2.269
CCC=C[N]C(C)=O,CCC=C[N-]C(C)=O,2.365
[N-]=[N+]=CC(=O)C[S],[N-]=[N+]=CC(=O)C[S-],2.668
NC(=O)c1cocc1[S],NC(=O)c1cocc1[S-],2.770
CN(C[O])C(=O)CF,CN(C[O-])C(=O)CF,2.835
[C]#CCC(F)C#C,[C-]#CCC(F)C#C,3.190
[C]#CC(F)CC#C,[C-]#CC(F)CC#C,3.478